**Reaction enthalpies from bond strengths (computed, isolated molecules, 298.15 K, bond dissociation enthalpies in kJ/mol, ±2 kJ/mol)**

ONc1cccs1 + N → NO + Nc1cccs1
Broken: O-N in ONc1cccs1 169, N-H in N 449
Formed: O-N in NO 266, N-H in Nc1cccs1 339
ΔH = 618 - 605 = 13 kJ/mol

ONc1ccnc2n[nH]nc12 + C → CNO + c1cnc2n[nH]nc2c1
Broken: N-C in ONc1ccnc2n[nH]nc12 369, C-H in C 438
Formed: N-C in CNO 289, C-H in c1cnc2n[nH]nc2c1 475
ΔH = 807 - 764 = 43 kJ/mol

ONc1cnccn1 + CCl → CNO + Clc1cnccn1
Broken: N-C in ONc1cnccn1 352, C-Cl in CCl 350
Formed: N-C in CNO 289, C-Cl in Clc1cnccn1 386
ΔH = 702 - 675 = 27 kJ/mol

ONc1cncnc1 + [H][H] → c1cncnc1 + NO
Broken: C-N in ONc1cncnc1 353, H-H in [H][H] 435
Formed: C-H in c1cncnc1 477, N-H in NO 355
ΔH = 788 - 832 = -44 kJ/mol

ONc1cncnn1 + C → CNO + c1cnncn1
Broken: N-C in ONc1cncnn1 357, C-H in C 438
Formed: N-C in CNO 289, C-H in c1cnncn1 456
ΔH = 795 - 745 = 50 kJ/mol